Calculated reaction energies (gas phase, 298.15 K, from a machine-learned potential, ±3 kJ/mol)

reaction,type,ΔH (kJ/mol)
O=S(=O)(CCl)c1ccnc(C(F)(F)F)c1 + hydrogen chloride (Cl) -> CS(=O)(=O)c1ccnc(C(F)(F)F)c1 + chlorine (ClCl),reverse of the chlorination of a saturated carbon,94
CC(Cl)c1cc2ccc(C(N)=O)cc2o1 -> C=Cc1cc2ccc(C(N)=O)cc2o1 + hydrogen chloride (Cl),reverse of the addition of hydrogen chloride to the C=C bond,49
CCN(C)C(=O)CN(C)C + formic acid (O=CO) -> CN(C)CC(=O)N(C)CC(=O)O + methane (C),reverse of the exchange of groups with methane,-40
ethylbenzene (CCc1ccccc1) + CNC(=O)NCF -> O=C(NCF)NCCc1ccccc1 + methane (C),reverse of the exchange of groups with methane,-26
CC(CC#N)CNC(=O)CCl + hydrogen chloride (Cl) -> CC(=O)NCC(C)CC#N + chlorine (ClCl),reverse of the chlorination of a saturated carbon,112
CN(C)CC(=O)CC(Br)CN(C)C -> CN(C)CC=CC(=O)CN(C)C + hydrogen bromide (Br),reverse of the addition of hydrogen bromide to the C=C bond,75